**Bonds broken and formed (computed, gas phase, 298.15 K, bond dissociation enthalpies in kcal/mol, ±0.4 kcal/mol)**

NCCOCCl + Br → ClCOCCBr + N: ΔH -3.3 kcal/mol
  broken: C-N in NCCOCCl 87.3, Br-H in Br 87.2
  formed: C-Br in ClCOCCBr 70.6, N-H in N 107.2